# Isomers, calculated (isolated molecules, 298.15 K)

## C11H12F2O (±0.03 eV)

| isomer | ΔH relative to the lowest isomer listed (eV) |
| --- | --- |
| O/C(=C\C(F)F)CCc1ccccc1 | 0.000 |
| Cc1ccc(/C=C/[C@@H](O)C(F)F)cc1 | 0.068 |
| Cc1ccc([C@@H](O)/C=C/C(F)F)cc1 | 0.248 |
| FC(F)[C@@H]1CC[C@H]1Oc1ccccc1 | 0.595 |

## C13H16O3 (±0.03 eV)

| isomer | ΔH relative to the lowest isomer listed (eV) |
| --- | --- |
| COC[C@@H]1COC(=O)[C@H]1c1ccc(C)cc1 | 0.000 |
| CCCC(=O)/C=C(\O)c1ccc(OC)cc1 | 0.134 |
| C=C[C@@H](Cc1ccccc1)OC(=O)CCO | 0.197 |
| COCC(=O)CCC(=O)c1ccc(C)cc1 | 0.363 |
| O=C(OCCc1ccccc1)[C@@H](O)C1CC1 | 0.506 |
| C=CC[C@@H](OC(C)=O)c1ccc(OC)cc1 | 0.514 |
| COc1ccc(C/C(O)=C/CC(C)=O)cc1 | 0.597 |
| C=C[C@@H](CC(=O)O)C[C@H](C=C)c1ccco1 | 1.100 |

## C13H14O (±0.01 eV)

| isomer | ΔH relative to the lowest isomer listed (eV) |
| --- | --- |
| CC#C/C=C\Cc1ccc(OC)cc1 | 0.000 |
| CC#C/C=C/Cc1ccc(OC)cc1 | 0.025 |

## C15H19NO (±0.03 eV)

| isomer | ΔH relative to the lowest isomer listed (eV) |
| --- | --- |
| CC(=O)N[C@@H]1CCC=C[C@@H]1c1ccc(C)cc1 | 0.000 |
| CC(C)(C)CCOc1ccc2ncccc2c1 | 0.398 |
| COc1ccc(-c2ccc(C(C)(C)C)[nH]2)cc1 | 0.627 |
| O=C1C[C@@H](C2CC2)CCN1Cc1ccccc1 | 0.772 |
| O=C1C[C@@H](Cc2ccccc2)CCN1C1CC1 | 0.848 |
| Nc1ccc([C@@H]2CC[C@H](C3CCC3)C2=O)cc1 | 0.999 |
| C=C[C@@H](Cc1ccccc1)N/C=C\CC(C)=O | 1.600 |
| CN(C)[C@@H]1[C@@H]2CCC[C@@]21C(=O)c1ccccc1 | 1.606 |
| Oc1ccccc1/C=C/[C@@H]1CC[C@H]2CC[C@H]2N1 | 1.685 |
| C=C(CO/C=C\C1CCC1)c1ccc(N)cc1 | 2.548 |
| C=CC/C=C/CO[C@@H](C=C)c1ccc(N)cc1 | 2.591 |
| C=C[C@@H](N/C=C\Oc1ccccc1)C1CCC1 | 2.936 |

## C11H15NS (±0.01 eV)

| isomer | ΔH relative to the lowest isomer listed (eV) |
| --- | --- |
| C#C[C@@]12CCC[C@H](C=C)[C@@H]1SNC2 | 0.000 |
| C#C[C@@]12CCC[C@@H](C=C)[C@@H]1SNC2 | 0.018 |
| C#C[C@@]12CCC[C@H](C=C)[C@H]1SNC2 | 0.059 |
| C#C[C@@]12CCC[C@@H](C=C)[C@H]1SNC2 | 0.239 |

## C8H15N (±0.008 eV)

| isomer | ΔH relative to the lowest isomer listed (eV) |
| --- | --- |
| C=C(C)[C@@H]1C[N@@]1C(C)C | 0.000 |
| C=C(C)[C@@H]1C[N@]1C(C)C | 0.183 |